Effects of one substituent, computed (isolated molecules, 298.15 K, ±2 kJ/mol)

Deprotonation enthalpy:

substituent: molecule; product; deprotonation enthalpy (kJ/mol)
4-nitrophenyl: CS(=O)(=O)CSSCc1ccc([N+](=O)[O-])cc1; CS(=O)(=O)[CH-]SSCc1ccc([N+](=O)[O-])cc1; 1405.7
chloro: CS(=O)(=O)CSSCCl; CS(=O)(=O)[CH-]SSCCl; 1418.6
acetyl: CC(=O)CSSCS(C)(=O)=O; CC(=O)CSS[CH-]S(C)(=O)=O; 1418.6
fluoromethyl: CS(=O)(=O)CSSCCF; CS(=O)(=O)[CH-]SSCCF; 1420.4
4-chlorophenyl: CS(=O)(=O)CSSCc1ccc(Cl)cc1; CS(=O)(=O)[CH-]SSCc1ccc(Cl)cc1; 1423.8
dimethylphosphino: CP(C)CSSCS(C)(=O)=O; CP(C)CSS[CH-]S(C)(=O)=O; 1431.5
tert-butyl: CC(C)(C)CSSCS(C)(=O)=O; CC(C)(C)CSS[CH-]S(C)(=O)=O; 1436.4
isopropyl: CC(C)CSSCS(C)(=O)=O; CC(C)CSS[CH-]S(C)(=O)=O; 1438.8
propynyl: CC#CCSSCS(C)(=O)=O; CC#CCSS[CH-]S(C)(=O)=O; 1440.4
H: CSSCS(C)(=O)=O; CSS[CH-]S(C)(=O)=O; 1445.0

substituent: molecule; product; deprotonation enthalpy (kJ/mol)
methylsulfonyl: CC(=O)CNC(=O)C(N)S(C)(=O)=O; CC(=O)[CH-]NC(=O)C(N)S(C)(=O)=O; 1439.4
cyano: CC(=O)CNC(=O)C(N)C#N; CC(=O)[CH-]NC(=O)C(N)C#N; 1446.9
acetyl: CC(=O)CNC(=O)C(N)C(C)=O; CC(=O)[CH-]NC(=O)C(N)C(C)=O; 1455.9
acetoxy: CC(=O)CNC(=O)C(N)OC(C)=O; CC(=O)[CH-]NC(=O)C(N)OC(C)=O; 1458.0
carbamoyl: CC(=O)CNC(=O)C(N)C(N)=O; CC(=O)[CH-]NC(=O)C(N)C(N)=O; 1461.6
hydroxy: CC(=O)CNC(=O)C(N)O; CC(=O)[CH-]NC(=O)C(N)O; 1462.2
fluoro: CC(=O)CNC(=O)C(N)F; CC(=O)[CH-]NC(=O)C(N)F; 1463.5
mercapto: CC(=O)CNC(=O)C(N)S; CC(=O)[CH-]NC(=O)C(N)S; 1464.8
ethyl: CCC(N)C(=O)NCC(C)=O; CCC(N)C(=O)N[CH-]C(C)=O; 1470.4
methoxycarbonyl: COC(=O)C(N)C(=O)NCC(C)=O; COC(=O)C(N)C(=O)N[CH-]C(C)=O; 1471.1
H: CC(=O)CNC(=O)CN; CC(=O)[CH-]NC(=O)CN; 1472.3
aminomethyl: CC(=O)CNC(=O)C(N)CN; CC(=O)[CH-]NC(=O)C(N)CN; 1478.3

Proton affinity:

substituent: molecule; product; proton affinity (kJ/mol)
trifluoromethyl: O=C=CCC(F)(F)F; [OH+]=C=CCC(F)(F)F; 652.7
bromo: O=C=CCBr; [OH+]=C=CCBr; 663.1
mercapto: O=C=CCS; [OH+]=C=CCS; 671.8
methylthio: CSCC=C=O; CSCC=C=[OH+]; 682.5
H: CC=C=O; CC=C=[OH+]; 684.6
4-(trifluoromethyl)phenyl: O=C=CCc1ccc(C(F)(F)F)cc1; [OH+]=C=CCc1ccc(C(F)(F)F)cc1; 689.3
propargyl: C#CCCC=C=O; C#CCCC=C=[OH+]; 693.4
methoxy: COCC=C=O; COCC=C=[OH+]; 693.9
ethyl: CCCC=C=O; CCCC=C=[OH+]; 696.7
dimethylphosphino: CP(C)CC=C=O; CP(C)CC=C=[OH+]; 702.0
cyclobutyl: O=C=CCC1CCC1; [OH+]=C=CCC1CCC1; 702.4
tert-butyl: CC(C)(C)CC=C=O; CC(C)(C)CC=C=[OH+]; 702.5